Relaxed molecules, calculated positions (bohr). Atoms in no particular order

{"atoms": ["H", "H", "N", "H", "C", "N", "C", "H", "C", "C", "O", "C", "H", "C", "C", "H"],
 "positions": [[1.178, -5.805, -1.73], [-2.838, -0.722, -3.309], [0.588, 5.256, -0.81], [-0.777, -6.948, 0.927], [-1.131, -1.202, -2.255], [3.127, 6.851, 4.983], [-0.343, -5.467, -0.407], [1.065, 0.245, 2.894], [2.266, 5.714, 3.327], [-1.641, -3.313, -0.437], [-0.34, 3.296, -2.259], [1.217, 4.204, 1.35], [0.289, -1.779, -3.634], [0.734, 1.566, 1.389], [-0.24, 1.119, -0.939], [-3.155, -3.014, 0.909]]}

Bonds of each atom but hydrogen, with their lengths:
N3: O11 2.608, C12 2.484
C5: H2 2.063, C10 2.832, H13 2.062, C15 2.813
N6: C9 2.186
C7: H1 2.044, H4 2.040, C10 2.515
C9: N6 2.186, C12 2.700
C10: C5 2.832, C7 2.515, H16 2.048
O11: N3 2.608, C15 2.548
C12: N3 2.484, C9 2.700, C14 2.682
C14: H8 2.030, C12 2.682, C15 2.563
C15: C5 2.813, O11 2.548, C14 2.563

Double bond: C7=C10
Triple bond: N6#C9
Aromatic bonds: N3:O11, N3:C12, O11:C15, C12:C14, C14:C15

SMILES: C=CCc1cc(C#N)no1

Atoms in the order of the SMILES: C7, C10, C5, C15, C14, C12, C9, N6, N3, O11


{"atoms": ["H", "H", "H", "H", "H", "H", "Si", "C", "H", "H", "F", "H", "C", "C"],
 "positions": [[-3.838, -3.699, -0.273], [3.481, 3.139, -0.179], [-5.404, -0.938, 2.975], [2.52, -1.402, 0.672], [0.945, -1.599, -2.239], [4.74, 1.092, -2.532], [-3.1, -1.978, 1.799], [-1.042, 0.62, 0.572], [-2.118, 1.751, -0.778], [-1.709, -3.463, 3.713], [1.701, 3.125, -3.525], [-0.576, 1.88, 2.144], [1.384, -0.325, -0.677], [3.009, 1.798, -1.671]]}

Bonds of each atom but hydrogen, with their lengths:
Si7: H1 2.793, H3 2.788, C8 3.534, H10 2.793
C8: Si7 3.534, H9 2.064, H12 2.068, C13 2.888
F11: C14 2.629
C13: H4 2.066, H5 2.063, C8 2.888, C14 2.852
C14: H2 2.061, H6 2.058, F11 2.629, C13 2.852

SMILES: FCCC[SiH3]

Atoms in the order of the SMILES: F11, C14, C13, C8, Si7


{"atoms": ["H", "C", "H", "H", "C", "C", "C", "H", "H", "C", "C", "C", "H", "H", "C", "H", "C", "S", "C", "C", "H", "C", "H", "C"],
 "positions": [[5.903, 7.95, 0.478], [3.446, -3.634, 0.161], [2.379, 3.154, -4.828], [5.429, 1.869, -4.651], [4.649, 4.668, -1.973], [-7.149, 0.052, 2.644], [4.384, -1.67, -1.312], [-9.231, -3.476, 3.369], [4.651, -5.214, 0.638], [3.836, 2.521, -3.516], [-4.674, 0.654, 1.802], [2.838, 0.367, -1.927], [6.311, -1.723, -1.987], [-8.563, 1.438, 3.128], [5.314, 6.415, -0.67], [0.269, -5.091, 2.21], [0.358, 0.411, -1.064], [-4.921, -4.16, 1.906], [-7.545, -2.495, 2.79], [0.974, -3.574, 1.035], [-3.969, 2.557, 1.606], [-3.223, -1.441, 1.326], [-0.863, 1.968, -1.586], [-0.604, -1.543, 0.43]]}

Bonds of each atom but hydrogen, with their lengths:
C2: C7 2.628, H9 2.044, C20 2.623
C5: C10 2.766, C15 2.279
C6: C11 2.683, H14 2.038, C19 2.582
C7: C2 2.628, C12 2.630, H13 2.042
C10: H3 2.060, H4 2.062, C5 2.766, C12 2.857
C11: C6 2.683, H21 2.039, C22 2.592
C12: C7 2.630, C10 2.857, C17 2.626
C15: H1 2.005, C5 2.279
C17: C12 2.626, H23 2.046, C24 2.641
S18: C19 3.231, C22 3.258
C19: C6 2.582, H8 2.035, S18 3.231
C20: C2 2.623, H16 2.044, C24 2.642
C22: C11 2.592, S18 3.258, C24 2.770
C24: C17 2.641, C20 2.642, C22 2.770

Triple bond: C5#C15
Aromatic bonds: C2:C7, C2:C20, C6:C11, C6:C19, C7:C12, C11:C22, C12:C17, C17:C24, S18:C19, S18:C22, C20:C24

SMILES: C#CCc1cccc(-c2cccs2)c1

Atoms in the order of the SMILES: C15, C5, C10, C12, C7, C2, C20, C24, C22, C11, C6, C19, S18, C17